## Calculated conformers (isolated molecules, atoms numbered as in the SMILES, hydrogens last, machine-learned potential, ±0.4 kJ/mol)

### C[C@H](c1noc2c1[C@@H]([Si](C)(C)C)N2)S(N)(=O)=O

| conformer | shape | energy above the lowest (kJ/mol) |
| --- | --- | --- |
| 1 | C1-C2-C3-N4 -45°; C7-C8-Si9-C10 48°; C1-C2-S14-N15 61°; C2-S14-N15-H33 -77° | 0.00 |
| 2 | C1-C2-C3-N4 144°; C7-C8-Si9-C10 -83°; C1-C2-S14-N15 -178°; C2-S14-N15-H33 -60° | 3.50 |
| 3 | C1-C2-C3-N4 112°; C7-C8-Si9-C10 38°; C1-C2-S14-N15 178°; C2-S14-N15-H33 -64° | 3.72 |
| 4 | C1-C2-C3-N4 108°; C7-C8-Si9-C10 39°; C1-C2-S14-N15 -179°; C2-S14-N15-H33 -111° | 5.17 |

### C[C@H](c1nsnc1S(N)(=O)=O)[Si](C)(C)C

| conformer | shape | energy above the lowest (kJ/mol) |
| --- | --- | --- |
| 1 | C1-C2-C3-N4 -52°; N6-C7-S8-N9 -4°; C7-S8-N9-H20 64°; C1-C2-Si12-C13 43° | 0.00 |
| 2 | C1-C2-C3-N4 -48°; N6-C7-S8-N9 106°; C7-S8-N9-H20 -103°; C1-C2-Si12-C13 -78° | 10.94 |

### C[C@H](c1snc2ncccc12)[P@](C)CS(C)(=O)=O

| conformer | shape | energy above the lowest (kJ/mol) |
| --- | --- | --- |
| 1 | C1-C2-C3-S4 -58°; C1-C2-P12-C13 -73°; C2-P12-C14-S15 72°; P12-C14-S15-C16 -165° | 0.00 |
| 2 | C1-C2-C3-S4 120°; C1-C2-P12-C13 -76°; C2-P12-C14-S15 67°; P12-C14-S15-C16 -165° | 3.00 |
| 3 | C1-C2-C3-S4 -32°; C1-C2-P12-C13 32°; C2-P12-C14-S15 -86°; P12-C14-S15-C16 -68° | 8.32 |
| 4 | C1-C2-C3-S4 115°; C1-C2-P12-C13 -71°; C2-P12-C14-S15 -171°; P12-C14-S15-C16 69° | 8.48 |

### C[C@H](c1snc2ncccc12)[P@@](C)CS(C)(=O)=O

| conformer | shape | energy above the lowest (kJ/mol) |
| --- | --- | --- |
| 1 | C1-C2-C3-S4 -37°; C1-C2-P12-C13 79°; C2-P12-C14-S15 86°; P12-C14-S15-C16 67° | 0.00 |
| 2 | C1-C2-C3-S4 -40°; C1-C2-P12-C13 76°; C2-P12-C14-S15 90°; P12-C14-S15-C16 -168° | 4.27 |
| 3 | C1-C2-C3-S4 -48°; C1-C2-P12-C13 -174°; C2-P12-C14-S15 -52°; P12-C14-S15-C16 180° | 8.05 |
| 4 | C1-C2-C3-S4 -44°; C1-C2-P12-C13 172°; C2-P12-C14-S15 -65°; P12-C14-S15-C16 -86° | 11.23 |
| 5 | C1-C2-C3-S4 -40°; C1-C2-P12-C13 66°; C2-P12-C14-S15 170°; P12-C14-S15-C16 -65° | 12.08 |

### C[C@H](c1sncc1C(=O)NC1CCCCC1)C1CCCC1

| conformer | shape | energy above the lowest (kJ/mol) |
| --- | --- | --- |
| 1 | C1-C2-C3-S4 -31°; C6-C7-C8-O9 151°; C7-C8-N10-C11 -175°; C8-N10-C11-C12 -154°; C1-C2-C17-C18 -178°; N10 on C11 equatorial | 0.00 |
| 2 | C1-C2-C3-S4 105°; C6-C7-C8-O9 -138°; C7-C8-N10-C11 175°; C8-N10-C11-C12 -75°; C1-C2-C17-C18 -65°; N10 on C11 equatorial | 0.34 |
| 3 | C1-C2-C3-S4 -56°; C6-C7-C8-O9 -151°; C7-C8-N10-C11 -178°; C8-N10-C11-C12 78°; C1-C2-C17-C18 179°; N10 on C11 axial | 1.91 |
| 4 | C1-C2-C3-S4 107°; C6-C7-C8-O9 -146°; C7-C8-N10-C11 -178°; C8-N10-C11-C12 -158°; C1-C2-C17-C18 -63°; N10 on C11 equatorial | 2.12 |
| 5 | C1-C2-C3-S4 -73°; C6-C7-C8-O9 -34°; C7-C8-N10-C11 -178°; C8-N10-C11-C12 -79°; C1-C2-C17-C18 -60°; N10 on C11 equatorial | 4.43 |

### C[C@H](n1ccc(/N=C/[C@H]2CCNC2)n1)C(F)(F)F

| conformer | shape | energy above the lowest (kJ/mol) |
| --- | --- | --- |
| 1 | C1-C2-N3-C4 -49°; C5-C6-N7-C8 -152°; N7-C8-C9-C10 119°; C1-C2-C15-F16 179° | 0.00 |
| 2 | C1-C2-N3-C4 147°; C5-C6-N7-C8 -149°; N7-C8-C9-C10 117°; C1-C2-C15-F16 58° | 0.41 |
| 3 | C1-C2-N3-C4 -51°; C5-C6-N7-C8 153°; N7-C8-C9-C10 128°; C1-C2-C15-F16 58° | 0.87 |
| 4 | C1-C2-N3-C4 -54°; C5-C6-N7-C8 148°; N7-C8-C9-C10 114°; C1-C2-C15-F16 -62° | 0.98 |
| 5 | C1-C2-N3-C4 -47°; C5-C6-N7-C8 -149°; N7-C8-C9-C10 -121°; C1-C2-C15-F16 180° | 2.67 |